**Enthalpies of homolysis (calculated, gas phase, 298.15 K, from a machine-learned potential, ±0.5 kcal/mol)**

**C=CC(N)OC=N**

bond	radicals formed	enthalpy of homolysis (kcal/mol)
C-H	[CH]=CC(N)OC=N + [H]	112.2
C-H	C=[C]C(N)OC=N + [H]	110.6
N-H	C=CC([NH])OC=N + [H]	105.5
C-O	C=CC(N)[O] + [CH]=N	99.9
C-H	C=CC(N)O[C]=N + [H]	99.4
C-C	[CH]=C + N=CO[CH]N	99.0
N-H	C=CC(N)OC=[N] + [H]	98.4
C-H	C=C[C](N)OC=N + [H]	84.2
C-N	C=C[CH]OC=N + [NH2]	77.1
C-O	C=C[CH]N + N=C[O]	66.6

**C=CC(O)OC=N**

bond	radicals formed	enthalpy of homolysis (kcal/mol)
C-H	[CH]=CC(O)OC=N + [H]	111.6
C-H	C=[C]C(O)OC=N + [H]	111.3
O-H	C=CC([O])OC=N + [H]	109.7
C-H	C=CC(O)O[C]=N + [H]	101.4
N-H	C=CC(O)OC=[N] + [H]	100.5
C-O	C=CC([O])O + [CH]=N	99.4
C-C	[CH]=C + N=CO[CH]O	99.1
C-O	C=C[CH]OC=N + [OH]	87.1
C-H	C=C[C](O)OC=N + [H]	84.7
C-O	C=C[CH]O + N=C[O]	70.6

**C=CC(OC=N)C(=C)C**

bond	radicals formed	enthalpy of homolysis (kcal/mol)
C-H	[CH]=C(C)C(C=C)OC=N + [H]	112.2
C-H	[CH]=CC(OC=N)C(=C)C + [H]	111.5
C-H	C=[C]C(OC=N)C(=C)C + [H]	109.6
C-C	C=[C]C(C=C)OC=N + [CH3]	101.3
C-H	C=CC(O[C]=N)C(=C)C + [H]	100.5
C-O	C=CC([O])C(=C)C + [CH]=N	98.7
N-H	C=CC(OC=[N])C(=C)C + [H]	98.5
C-H	[CH2]C(=C)C(C=C)OC=N + [H]	88.8
C-C	[CH]=C + C=C(C)[CH]OC=N	85.5
C-C	C=C[CH]OC=N + C=[C]C	81.8
C-H	C=C[C](OC=N)C(=C)C + [H]	79.9
C-O	C=C[CH]C(=C)C + N=C[O]	57.9

**C=CC(OC=N)C(=O)O**

bond	radicals formed	enthalpy of homolysis (kcal/mol)
C-H	[CH]=CC(OC=N)C(=O)O + [H]	112.0
C-H	C=[C]C(OC=N)C(=O)O + [H]	111.0
O-H	C=CC(OC=N)C([O])=O + [H]	110.7
C-O	C=CC([C]=O)OC=N + [OH]	109.0
C-H	C=CC(O[C]=N)C(=O)O + [H]	102.6
N-H	C=CC(OC=[N])C(=O)O + [H]	100.3
C-O	C=CC([O])C(=O)O + [CH]=N	99.0
C-C	[CH]=C + N=CO[CH]C(=O)O	92.4
C-H	C=C[C](OC=N)C(=O)O + [H]	81.5
C-C	C=C[CH]OC=N + O=[C]O	73.8
C-O	C=C[CH]C(=O)O + N=C[O]	60.8

**C=CC(OC=N)C(C)=O**

bond	radicals formed	enthalpy of homolysis (kcal/mol)
C-H	[CH]=CC(OC=N)C(C)=O + [H]	112.0
C-H	C=[C]C(OC=N)C(C)=O + [H]	109.9
C-H	C=CC(O[C]=N)C(C)=O + [H]	101.8
N-H	C=CC(OC=[N])C(C)=O + [H]	100.1
C-O	C=CC([O])C(C)=O + [CH]=N	97.2
C-H	[CH2]C(=O)C(C=C)OC=N + [H]	96.7
C-C	[CH]=C + CC(=O)[CH]OC=N	91.6
C-C	C=CC([C]=O)OC=N + [CH3]	86.2
C-H	C=C[C](OC=N)C(C)=O + [H]	81.6
C-C	C=C[CH]OC=N + C[C]=O	66.6
C-O	C=C[CH]C(C)=O + N=C[O]	61.9

**C=CC(OC=N)C1CO1**

bond	radicals formed	enthalpy of homolysis (kcal/mol)
C-H	[CH]=CC(OC=N)C1CO1 + [H]	111.9
C-H	C=[C]C(OC=N)C1CO1 + [H]	110.0
C-H	C=CC(OC=N)C1[CH]O1 + [H]	104.4
C-H	C=CC(OC=N)[C]1CO1 + [H]	103.9
C-H	C=CC(O[C]=N)C1CO1 + [H]	101.2
C-O	C=CC([O])C1CO1 + [CH]=N	99.2
N-H	C=CC(OC=[N])C1CO1 + [H]	99.1
C-C	[CH]=C + N=CO[CH]C1CO1	96.8
C-H	C=C[C](OC=N)C1CO1 + [H]	84.6
C-C	C=C[CH]OC=N + [CH]1CO1	79.7
C-O	C=C[CH]C1CO1 + N=C[O]	65.8

**C=CC(OC=N)N(C)C**

bond	radicals formed	enthalpy of homolysis (kcal/mol)
C-H	[CH]=CC(OC=N)N(C)C + [H]	111.8
C-H	C=[C]C(OC=N)N(C)C + [H]	109.8
C-H	C=CC(O[C]=N)N(C)C + [H]	99.1
N-H	C=CC(OC=[N])N(C)C + [H]	98.6
C-O	C=CC([O])N(C)C + [CH]=N	98.0
C-C	[CH]=C + CN(C)[CH]OC=N	96.4
C-H	[CH2]N(C)C(C=C)OC=N + [H]	93.7
C-H	C=C[C](OC=N)N(C)C + [H]	84.3
C-N	C=CC([N]C)OC=N + [CH3]	80.5
C-N	C=C[CH]OC=N + C[N]C	67.7
C-O	C=C[CH]N(C)C + N=C[O]	65.0

**C=CC(OC=N)P(C)C**

bond	radicals formed	enthalpy of homolysis (kcal/mol)
C-H	[CH]=CC(OC=N)P(C)C + [H]	112.3
C-H	C=[C]C(OC=N)P(C)C + [H]	110.0
C-H	C=CC(O[C]=N)P(C)C + [H]	100.5
N-H	C=CC(OC=[N])P(C)C + [H]	99.3
C-H	[CH2]P(C)C(C=C)OC=N + [H]	97.9
C-C	[CH]=C + CP(C)[CH]OC=N	96.0
C-O	C=CC([O])P(C)C + [CH]=N	87.8
C-H	C=C[C](OC=N)P(C)C + [H]	84.3
C-P	C=CC(OC=N)[P]C + [CH3]	74.7
C-O	C=C[CH]P(C)C + N=C[O]	64.4
C-P	C=C[CH]OC=N + C[P]C	55.8